# Electron affinities of radicals, calculated (isolated molecules, 298.15 K, machine-learned potential, ±2 kJ/mol)

radical	anion	electron affinity (kJ/mol)
CN(C)C(=O)[CH]C1CCC1	CN(C)C(=O)[CH-]C1CCC1	150.6
[NH]C1CC(=O)N(Br)C1	[NH-]C1CC(=O)N(Br)C1	179.0
NC1[CH]C(=O)N(Br)C1	NC1[CH-]C(=O)N(Br)C1	215.9
[CH2]S(=O)(=O)c1c[nH]c2cc(S(C)(=O)=O)ccc12	[CH2-]S(=O)(=O)c1c[nH]c2cc(S(C)(=O)=O)ccc12	245.3
[CH2]S(=O)(=O)c1ccc2c(S(C)(=O)=O)c[nH]c2c1	[CH2-]S(=O)(=O)c1ccc2c(S(C)(=O)=O)c[nH]c2c1	247.7
[O]c1ccc2ccc(F)cc2n1	[O-]c1ccc2ccc(F)cc2n1	305.0
CS(=O)(=O)C1=C[N]c2cc(S(C)(=O)=O)ccc21	CS(=O)(=O)c1ccc2c(S(C)(=O)=O)c[n-]c2c1	385.5